# Computed vibrations (gas phase, harmonic)

## C=C/C=C(\Oc1ccccc1)C(=O)B(O)O, C11H11BO4

Vibrational wavenumbers, cm⁻¹: 27, 36, 40, 54, 101, 105, 153, 185, 190, 214, 294, 322, 359, 363, 392, 418, 428, 484, 512, 551, 571, 594, 622, 638, 700, 703, 725, 762, 767, 800, 836, 865, 907, 928, 948, 968, 978, 997, 1013, 1021, 1031, 1039, 1046, 1073, 1099, 1170, 1180, 1186, 1244, 1264, 1315, 1323, 1349, 1361, 1423, 1457, 1479, 1492, 1529, 1629, 1641, 1645, 1654, 1685, 3149, 3183, 3191, 3191, 3199, 3208, 3211, 3214, 3247, 3748, 3840
Zero-point energy: 5.596 eV
Entropy at 298.15 K (vibrations below 60 cm^-1 counted as 60): 516.9 J/(mol K)
Rotational constants (GHz): 0.678, 0.371, 0.274

## C=C/C=C(/Oc1ccccc1)C(=O)C(F)(F)F, C12H9F3O2

Vibrational wavenumbers, cm⁻¹: 12, 24, 34, 63, 75, 120, 139, 169, 216, 225, 243, 267, 328, 366, 392, 418, 428, 462, 486, 529, 539, 576, 620, 640, 666, 683, 706, 763, 782, 798, 843, 849, 912, 925, 940, 964, 984, 1004, 1020, 1030, 1043, 1054, 1094, 1169, 1172, 1186, 1204, 1232, 1249, 1261, 1310, 1320, 1321, 1348, 1389, 1460, 1490, 1528, 1621, 1643, 1646, 1663, 1774, 3148, 3157, 3188, 3195, 3204, 3211, 3216, 3222, 3250
Zero-point energy: 5.034 eV
Entropy at 298.15 K (vibrations below 60 cm^-1 counted as 60): 524.9 J/(mol K)
Rotational constants (GHz): 0.625, 0.336, 0.250

## C=C/C=C(\Oc1ccccc1)C(=O)C(F)(F)F, C12H9F3O2

Vibrational wavenumbers, cm⁻¹: 26, 34, 38, 57, 90, 103, 153, 179, 187, 205, 256, 307, 330, 364, 384, 418, 425, 469, 501, 510, 533, 602, 613, 628, 697, 702, 735, 764, 771, 810, 837, 864, 910, 911, 951, 969, 980, 1000, 1016, 1027, 1029, 1045, 1099, 1162, 1172, 1184, 1187, 1235, 1242, 1256, 1316, 1324, 1344, 1353, 1400, 1462, 1492, 1528, 1633, 1643, 1652, 1680, 1765, 3151, 3185, 3192, 3195, 3200, 3210, 3212, 3216, 3250
Zero-point energy: 5.044 eV
Entropy at 298.15 K (vibrations below 60 cm^-1 counted as 60): 523.8 J/(mol K)
Rotational constants (GHz): 0.638, 0.331, 0.256

## C=C/C=C(/Oc1ccccc1)C(=O)C(N)=O, C12H11NO3

Vibrational wavenumbers, cm⁻¹: 35, 38, 46, 62, 81, 127, 158, 179, 217, 226, 303, 328, 333, 342, 374, 419, 438, 450, 504, 530, 579, 607, 618, 655, 664, 680, 699, 706, 774, 835, 838, 846, 913, 918, 935, 969, 982, 1001, 1018, 1023, 1043, 1077, 1098, 1112, 1170, 1177, 1190, 1230, 1271, 1320, 1326, 1342, 1354, 1398, 1460, 1491, 1528, 1606, 1627, 1639, 1650, 1676, 1730, 1780, 3150, 3164, 3184, 3192, 3200, 3208, 3210, 3219, 3248, 3598, 3737
Zero-point energy: 5.632 eV
Entropy at 298.15 K (vibrations below 60 cm^-1 counted as 60): 515.0 J/(mol K)
Rotational constants (GHz): 0.865, 0.376, 0.325

## C=C/C=C(/Oc1ccccc1)C(=O)Cl, C11H9ClO2

Vibrational wavenumbers, cm⁻¹: 30, 43, 51, 78, 129, 165, 191, 231, 263, 318, 330, 383, 419, 441, 503, 518, 569, 588, 617, 655, 686, 702, 748, 773, 832, 840, 910, 928, 932, 948, 982, 1001, 1016, 1018, 1029, 1044, 1100, 1170, 1180, 1192, 1233, 1263, 1322, 1326, 1340, 1357, 1458, 1493, 1528, 1628, 1642, 1651, 1680, 1797, 3151, 3165, 3187, 3193, 3201, 3210, 3216, 3216, 3250
Zero-point energy: 4.653 eV
Entropy at 298.15 K (vibrations below 60 cm^-1 counted as 60): 476.3 J/(mol K)
Rotational constants (GHz): 1.004, 0.397, 0.340

## C=C/C=C(\Oc1ccccc1)C(=O)Cl, C11H9ClO2

Vibrational wavenumbers, cm⁻¹: 27, 33, 49, 89, 119, 155, 194, 202, 259, 333, 374, 395, 417, 423, 485, 506, 529, 578, 622, 687, 701, 728, 763, 773, 836, 842, 910, 920, 951, 957, 980, 1000, 1004, 1020, 1028, 1044, 1100, 1154, 1172, 1187, 1231, 1251, 1313, 1324, 1347, 1360, 1460, 1493, 1528, 1637, 1643, 1652, 1685, 1809, 3151, 3185, 3192, 3192, 3200, 3210, 3215, 3216, 3250
Zero-point energy: 4.655 eV
Entropy at 298.15 K (vibrations below 60 cm^-1 counted as 60): 477.3 J/(mol K)
Rotational constants (GHz): 0.827, 0.421, 0.326